Calculated geometry (isolated molecules, Å, at the energy minimum):

29
C12H16O
H -1.142 2.002 0.799
C 1.022 1.841 0.820
H 2.253 3.312 1.818
H 1.772 -1.128 -0.536
H -1.298 -2.368 -3.915
H -0.306 3.398 0.113
H 0.181 -1.009 2.718
H -0.339 3.166 1.860
H 1.043 1.276 2.937
H 2.266 3.441 0.060
C 0.110 -1.793 -1.734
H -2.009 -3.671 -2.969
H 3.166 2.145 0.856
C 0.539 -0.532 1.811
H -2.892 -2.166 -3.185
H -2.041 -1.123 1.388
C -2.023 -1.785 -0.651
C 1.051 0.841 1.939
C -0.061 -1.056 0.557
O 1.944 -0.271 1.815
H 0.721 -1.987 -2.606
C -1.433 -1.306 0.511
C -1.900 -2.588 -3.035
C 2.252 2.736 0.891
H 1.037 1.290 -0.122
C -0.269 2.647 0.902
C -1.261 -2.037 -1.792
H -3.090 -1.969 -0.672
C 0.707 -1.308 -0.574

Structure: Cc1ccc([C@H]2O[C@H]2C(C)C)cc1